Bond strengths (computed, isolated molecules, 298.15 K, from a machine-learned potential, ±0.4 kcal/mol)

**CC(Br)S(C)=O**

bond: radicals formed | bond dissociation enthalpy (kcal/mol)
- C-H: [CH2]S(=O)C(C)Br + [H] | 101.8
- C-H: [CH2]C(Br)S(C)=O + [H] | 101.3
- C-H: C[C](Br)S(C)=O + [H] | 96.2
- C-C: [CH3] + CS(=O)[CH]Br | 90.3
- C-Br: C[CH]S(C)=O + [Br] | 68.2
- C-S: CC(Br)[S]=O + [CH3] | 55.1
- C-S: C[CH]Br + C[S]=O | 51.8

**CC(Br)c1ccco1**

- C-H: CC(Br)c1c[c]co1 + [H] | 120.1
- C-H: CC(Br)c1cc[c]o1 + [H] | 120.0
- C-H: CC(Br)c1[c]cco1 + [H] | 120.0
- C-C: C[CH]Br + [c]1ccco1 | 109.9
- C-H: [CH2]C(Br)c1ccco1 + [H] | 99.7
- C-H: C[C](Br)c1ccco1 + [H] | 84.5
- C-C: [CH3] + Br[CH]c1ccco1 | 76.9
- C-Br: C[CH]c1ccco1 + [Br] | 55.2

**CC(C)(C)C(Br)CS**

- C-H: [CH2]C(C)(C)C(Br)CS + [H] | 101.5
- C-H: CC(C)(C)[C](Br)CS + [H] | 95.2
- C-H: CC(C)(C)C(Br)[CH]S + [H] | 90.8
- S-H: CC(C)(C)C(Br)C[S] + [H] | 87.9
- C-C: C[C](C)C + SC[CH]Br | 84.2
- C-C: CC(C)(C)[CH]Br + [CH2]S | 81.5
- C-C: [CH3] + C[C](C)C(Br)CS | 81.2
- C-S: [CH2]C(Br)C(C)(C)C + [SH] | 71.8
- C-Br: CC(C)(C)[CH]CS + [Br] | 69.8

**CC(C)Br**

- C-H: [CH2]C(C)Br + [H] | 99.7
- C-H: C[C](C)Br + [H] | 97.2
- C-C: [CH3] + C[CH]Br | 89.5
- C-Br: C[CH]C + [Br] | 71.2

**CC(C)C(C)Br**

- C-H: [CH2]C(C)C(C)Br + [H] | 102.0
- C-H: [CH2]C(Br)C(C)C + [H] | 99.8
- C-H: C[C](Br)C(C)C + [H] | 97.0
- C-H: C[C](C)C(C)Br + [H] | 92.6
- C-C: CC(C)[CH]Br + [CH3] | 89.3
- C-C: C[CH]C + C[CH]Br | 87.2
- C-C: [CH3] + C[CH]C(C)Br | 84.7
- C-Br: C[CH]C(C)C + [Br] | 71.5

**CCC(Br)C(F)F**

- C-F: CCC(Br)[CH]F + [F] | 117.2
- C-H: [CH2]CC(Br)C(F)F + [H] | 102.0
- C-H: CCC(Br)[C](F)F + [H] | 99.7
- C-H: CC[C](Br)C(F)F + [H] | 98.1
- C-H: C[CH]C(Br)C(F)F + [H] | 96.6
- C-C: CC[CH]Br + F[CH]F | 92.3
- C-C: [CH2]C + FC(F)[CH]Br | 90.6
- C-C: [CH3] + [CH2]C(Br)C(F)F | 89.1
- C-Br: CC[CH]C(F)F + [Br] | 70.1

**CCC(Br)C1CC1**

- C-H: CCC(Br)C1[CH]C1 + [H] | 108.9
- C-H: CCC(Br)[C]1CC1 + [H] | 104.4
- C-H: [CH2]CC(Br)C1CC1 + [H] | 101.8
- C-C: CC[CH]Br + [CH]1CC1 | 99.0
- C-H: CC[C](Br)C1CC1 + [H] | 96.0
- C-H: C[CH]C(Br)C1CC1 + [H] | 96.0
- C-C: [CH3] + [CH2]C(Br)C1CC1 | 88.2
- C-C: [CH2]C + Br[CH]C1CC1 | 87.1
- C-Br: CC[CH]C1CC1 + [Br] | 70.6

**CCC(Br)CC#N**

- C-C: [CH2]C(Br)CC + [C]#N | 117.6
- C-H: [CH2]CC(Br)CC#N + [H] | 101.9
- C-H: CC[C](Br)CC#N + [H] | 98.3
- C-H: C[CH]C(Br)CC#N + [H] | 96.9
- C-H: CCC(Br)[CH]C#N + [H] | 92.5
- C-C: [CH2]C + N#CC[CH]Br | 90.7
- C-C: [CH3] + [CH2]C(Br)CC#N | 88.9
- C-C: CC[CH]Br + [CH2]C#N | 81.7
- C-Br: CC[CH]CC#N + [Br] | 71.0